**Geometry, computed (gas phase, Å, at the energy minimum)**

17
C7H7NO2
H -3.110 0.999 -0.926
C 2.064 -0.261 -1.161
O -1.835 0.522 0.642
C 0.271 -0.527 0.585
C -0.043 -1.136 1.741
H -2.411 2.385 -0.072
H 0.667 -1.799 2.215
H 1.494 0.418 -1.773
O -0.531 0.946 -1.126
H -3.651 1.382 0.733
N 4.442 -0.882 -1.972
C 1.578 -0.774 -0.019
C -2.813 1.383 0.047
C -0.711 0.386 -0.072
C 3.378 -0.610 -1.602
H 2.208 -1.453 0.544
H -0.996 -0.980 2.218
SMILES: C=C(/C=C/C#N)C(=O)OC

16
C6H8N2
H -2.331 0.441 -0.266
H -1.955 1.045 1.911
C 2.799 -1.447 -0.359
H -0.365 0.628 2.759
C 0.875 -0.417 0.678
C 1.489 -0.883 -0.423
N 3.860 -1.911 -0.326
C -0.472 0.142 0.703
H -1.304 0.944 -2.418
H -0.647 1.911 -1.288
N -0.717 0.949 -1.596
H 1.028 -0.813 -1.397
C -0.956 0.634 1.854
C -1.318 0.131 -0.542
H 1.397 -0.461 1.626
H -1.384 -0.893 -0.916
SMILES: C=C(/C=C/C#N)CN

15
C6H7NO
C 0.542 1.428 -0.220
C 2.072 0.021 -1.569
H -0.802 -1.939 1.472
N 2.546 -0.918 -2.056
C -1.363 0.730 1.128
H -1.871 -1.771 0.056
H 0.312 2.437 0.092
O -0.029 -0.840 -0.102
H 2.159 2.125 -1.347
H -2.042 0.002 1.541
H -1.508 1.766 1.387
H -0.425 -2.806 -0.038
C -0.347 0.403 0.311
C -0.838 -1.896 0.383
C 1.594 1.258 -1.037
SMILES: C=C(/C=C\C#N)OC

15
C6H7NS
H -1.285 0.327 -1.993
H -1.842 -1.159 -1.182
H 2.561 0.569 -1.172
H -3.013 0.064 -1.714
H 0.973 -0.116 2.350
H -0.844 -0.346 2.651
H 0.555 1.785 -0.705
N 2.489 -2.121 0.546
C 2.179 -1.094 0.109
S -1.981 0.750 0.288
C 0.730 0.858 -0.173
C -0.311 0.444 0.774
C 1.848 0.174 -0.463
C -0.044 -0.041 1.993
C -2.016 -0.094 -1.308
SMILES: C=C(/C=C\C#N)SC

13
C5H4N2O2
H 1.683 -1.083 -0.331
O -3.043 -0.245 0.561
H -2.040 -1.405 -1.218
N 3.878 1.134 0.423
C 1.621 -0.058 0.007
N -1.950 0.244 0.786
H 0.400 1.548 0.607
C 2.860 0.612 0.243
C 0.442 0.546 0.207
C -0.823 -0.115 -0.104
H -0.272 -1.221 -1.788
O -1.695 1.014 1.701
C -1.061 -0.971 -1.095
SMILES: C=C(/C=C/C#N)[N+](=O)[O-]

13
C5H4N2O2
C 1.822 0.040 0.297
H 0.932 1.645 -0.680
H -2.115 -1.255 -0.252
H 2.801 0.491 0.236
O -1.219 2.420 -0.374
C 1.757 -1.220 0.962
N 1.720 -2.251 1.491
C -1.055 -1.063 -0.212
O -2.801 0.944 -0.459
H -0.367 -1.889 -0.139
C -0.610 0.193 -0.258
C 0.766 0.677 -0.235
N -1.630 1.267 -0.375
SMILES: C=C(/C=C\C#N)[N+](=O)[O-]